Reaction enthalpies from bond strengths (calculated, gas phase, 298.15 K, bond dissociation enthalpies in kJ/mol, ±2 kJ/mol)

CC(O[N+](=O)[O-])P(C)C + hydrogen chloride, Cl → CP(C)C(Cl)O[N+](=O)[O-] + methane, C; broken C-C in CC(O[N+](=O)[O-])P(C)C 362, Cl-H in hydrogen chloride, Cl 431; formed C-Cl in CP(C)C(Cl)O[N+](=O)[O-] 330, C-H in methane, C 438; ΔH 793 - 768 = 25 kJ/mol

CSc1cc(F)on1 + chloromethane, CCl → methane, C + CSc1noc(F)c1Cl; broken H-C in CSc1cc(F)on1 516, C-Cl in chloromethane, CCl 350; formed H-C in methane, C 438, C-Cl in CSc1noc(F)c1Cl 423; ΔH 866 - 861 = 5 kJ/mol